## Isomers of C8H16N2 (calculated, gas phase, 298.15 K, ±0.2 kcal/mol)

{"isomer": "C/N=C(\\CCN)C1CCC1", "enthalpy_above_the_lowest_of_these_kcal_per_mol": 0.3}
{"isomer": "C/N=C(/CCN)C1CCC1", "enthalpy_above_the_lowest_of_these_kcal_per_mol": 0.0}